**Calculated bond dissociation enthalpies of O=C(CBr)Nc1ccccc1 (gas phase, 298.15 K, ±0.5 kcal/mol)**

bond: radicals formed, bond dissociation enthalpy (kcal/mol)
C-C: O=[C]Nc1ccccc1 + [CH2]Br, 86.2
C-Br: [CH2]C(=O)Nc1ccccc1 + [Br], 65.9
C-N: O=[C]CBr + [NH]c1ccccc1, 84.4
C-N: [NH]C(=O)CBr + [c]1ccccc1, 112.3
C-H: O=C([CH]Br)Nc1ccccc1 + [H], 94.0
N-H: O=C(CBr)[N]c1ccccc1 + [H], 97.5
C-H: O=C(CBr)Nc1[c]cccc1 + [H], 113.3
C-H: O=C(CBr)Nc1c[c]ccc1 + [H], 112.7
C-H: O=C(CBr)Nc1cc[c]cc1 + [H], 113.5